**Heats of reaction, calculated (gas phase, 298.15 K, from a machine-learned potential, ±0.8 kcal/mol)**

reaction	type	reaction enthalpy (kcal/mol)
OB(O)n1nnnc1Br + Cl → OB(O)n1nnnc1Cl + Br	exchange of bromine for chlorine	0.8
OB(O)n1nnnc1CCc1ccnnc1 + O[N+](=O)[O-] → O=[N+]([O-])c1cnncc1CCc1nnnn1B(O)O + O	nitration of the aromatic ring with nitric acid	-23.7
OB(O)n1nnnc1CCc1ccnnc1 + O[N+](=O)[O-] → O=[N+]([O-])c1cc(CCc2nnnn2B(O)O)cnn1 + O	nitration of the aromatic ring with nitric acid	-24.6
OB(O)n1nnnc1CCc1ccnnc1 + ClCl → OB(O)n1nnnc1C(Cl)Cc1ccnnc1 + Cl	chlorination of a saturated carbon	-24.6
OB(O)n1nnnc1CCc1ccnnc1 + ClCl → OB(O)n1nnnc1CC(Cl)c1ccnnc1 + Cl	chlorination of a saturated carbon	-26.6
OB(OCCl)n1ncnn1 + O → OCOB(O)n1ncnn1 + Cl	exchange of chlorine for hydroxyl	-0.7
OB(OCCl)n1ncnn1 + ClCl → OB(OCCl)n1nnc(Cl)n1 + Cl	chlorination of the aromatic ring	-21.5
OB(OCCl)n1ncnn1 + ClCl → OB(OC(Cl)Cl)n1ncnn1 + Cl	chlorination of a saturated carbon	-25.1
OB(OCCl)n1ncnn1 + O[N+](=O)[O-] → O=[N+]([O-])c1nnn(B(O)OCCl)n1 + O	nitration of the aromatic ring with nitric acid	-15.4
OC#Cc1nsc(CCl)n1 + [H][H] → OC=Cc1nsc(CCl)n1	hydrogenation of the C#C bond to C=C	-60.8
OC#Cc1nsc(CCl)n1 + ClCl → OC#Cc1nsc(C(Cl)Cl)n1 + Cl	chlorination of a saturated carbon	-23.2
OC(=CCl)c1nccs1 + Br → OC(Br)(CCl)c1nccs1	addition of hydrogen bromide to the C=C bond	-12.9
OC(=CCl)c1nccs1 + Cl → OC(c1nccs1)C(Cl)Cl	addition of hydrogen chloride to the C=C bond	-5.8
OC(=CCl)c1nccs1 + C=CC=C → OC1(c2nccs2)CC=CCC1Cl	Diels-Alder reaction with 1,3-butadiene	-39.4
OC(=CCl)c1nccs1 + Br → OC(c1nccs1)C(Cl)Br	addition of hydrogen bromide to the C=C bond	-7.2
OC(=Cc1nncs1)OC1CNc2ccccc21 + O[N+](=O)[O-] → O=[N+]([O-])c1ccc2c(c1)NCC2OC(O)=Cc1nncs1 + O	nitration of the aromatic ring with nitric acid	-30.7
OC(=Cc1nncs1)OC1CNc2ccccc21 + Br → OC(Br)(Cc1nncs1)OC1CNc2ccccc21	addition of hydrogen bromide to the C=C bond	-8.4
OC(=Cc1nncs1)OC1CNc2ccccc21 + Br → OC(OC1CNc2ccccc21)C(Br)c1nncs1	addition of hydrogen bromide to the C=C bond	0.4
OC(=Cc1nncs1)OC1CNc2ccccc21 + [H][H] → OC(Cc1nncs1)OC1CNc2ccccc21	hydrogenation of the C=C bond	-16.7
OC(Br)Oc1cnc[nH]1 + ClCl → OC(Cl)(Br)Oc1cnc[nH]1 + Cl	chlorination of a saturated carbon	-25.2
OC(Br)Oc1cnc[nH]1 + O[N+](=O)[O-] → O=[N+]([O-])c1nc[nH]c1OC(O)Br + O	nitration of the aromatic ring with nitric acid	-29.4
OC(Br)Oc1cnc[nH]1 → O=C(Br)Oc1cnc[nH]1 + [H][H]	loss of hydrogen from the alcohol	8.4
OC(Br)Oc1cnc[nH]1 + ClCl → OC(Br)Oc1[nH]cnc1Cl + Cl	chlorination of the aromatic ring	-28.3
OC(C1CCCC1)C1CCCOC1 + ClCl → OC(C1CCCOC1)C1CCCC1Cl + Cl	chlorination of a saturated carbon	-31.7
OC(C1CCCC1)C1CCCOC1 + C → CC1CCCOC1 + OCC1CCCC1	exchange of groups with methane	5.3
OC(C1CCCC1)C1CCCOC1 + ClCl → OC(C1CCCOC1)C1(Cl)CCCC1 + Cl	chlorination of a saturated carbon	-33.0
OC(C1CCCC1)C1CCCOC1 → C(=C1CCCOC1)C1CCCC1 + O	loss of water	9.9
OC(C1CCCC1)C1CCSc2ccccc21 → O=C(C1CCCC1)C1CCSc2ccccc21 + [H][H]	loss of hydrogen from the alcohol	13.5
OC(C1CCCC1)C1CCSc2ccccc21 + C → CC1CCSc2ccccc21 + OCC1CCCC1	exchange of groups with methane	7.7
OC(C1CCCC1)C1CCSc2ccccc21 + ClCl → OC(C1CCCC1)C1CCSc2ccc(Cl)cc21 + Cl	chlorination of the aromatic ring	-29.3
OC(C1CCCC1)C1CCSc2ccccc21 + O[N+](=O)[O-] → O=[N+]([O-])c1cccc2c1C(C(O)C1CCCC1)CCS2 + O	nitration of the aromatic ring with nitric acid	-27.1
OC(C1CCCCC1)C1CCCNC1 + C → CC1CCCCC1 + OCC1CCCNC1	exchange of groups with methane	6.1
OC(C1CCCCC1)C1CCCNC1 + ClCl → OC(C1CCCNC1)C1CCCCC1Cl + Cl	chlorination of a saturated carbon	-30.5
OC(C1CCCCC1)C1CCCNC1 → C(=C1CCCCC1)C1CCCNC1 + O	loss of water	13.8
OC(C1CCCCC1)C1CCCNC1 → O=C(C1CCCCC1)C1CCCNC1 + [H][H]	loss of hydrogen from the alcohol	13.5